# Reaction enthalpies from bond strengths (computed, isolated molecules, 298.15 K, bond dissociation enthalpies in kcal/mol, machine-learned potential, ±0.5 kcal/mol)

CSc1cc(C(C)=O)on1 + CCl -> CC(C)=O + CSc1cc(Cl)on1; broken C-C in CSc1cc(C(C)=O)on1 102.8, C-Cl in CCl 83.6; formed C-C in CC(C)=O 84.2, C-Cl in CSc1cc(Cl)on1 99.2; ΔH 186.4 - 183.4 = 3.0 kcal/mol

CSc1nccc([Si](C)(C)C)n1 + [H][H] -> C[Si](C)(C)c1ccnc(S)n1 + C; broken S-C in CSc1nccc([Si](C)(C)C)n1 77.0, H-H in [H][H] 104.1; formed S-H in C[Si](C)(C)c1ccnc(S)n1 89.5, C-H in C 104.7; ΔH 181.1 - 194.2 = -13.1 kcal/mol